Reaction thermochemistry (computed, gas phase, 298.15 K, ±2 kJ/mol)

reaction: type, ΔH (kJ/mol)
- CC(=O)NC(=O)C=O + hydrogen ([H][H]) ⇌ CC(=O)NC(=O)CO: hydrogenation of the C=O bond, -92.8
- CC(=O)NC(=O)C=O + water (O) ⇌ acetic acid (CC(=O)O) + NC(=O)C=O: hydrolysis of the C(=O)-N bond, -16.8
- C#CC1CN1C=O + methane (C) ⇌ acetylene (C#C) + CC1CN1C=O: exchange of groups with methane, 14.2
- C#CC1CN1C=O + hydrogen peroxide (OO) ⇌ C#CC1CN1C(=O)O + water (O): oxidation of the C(=O)-H group with hydrogen peroxide, -349.1
- FC(F)(F)CC#CCS + chlorine (ClCl) ⇌ FC(F)(F)C(Cl)C#CCS + hydrogen chloride (Cl): chlorination of a saturated carbon, -90.5
- FC(F)(F)CC#CCS + hydrogen ([H][H]) ⇌ FC(F)(F)CC=CCS: hydrogenation of the C#C bond to C=C, -180.6
- CCCC(C)CS + chlorine (ClCl) ⇌ CCCC(C)C(S)Cl + hydrogen chloride (Cl): chlorination of a saturated carbon, -121.2
- CCCC(C)CS + chlorine (ClCl) ⇌ CCC(Cl)C(C)CS + hydrogen chloride (Cl): chlorination of a saturated carbon, -135.3
- COC(O)c1nnon1 + methane (C) ⇌ COCO + Cc1nnon1: exchange of groups with methane, 4.7
- COC(O)c1nnon1 + chlorine (ClCl) ⇌ COC(O)(Cl)c1nnon1 + hydrogen chloride (Cl): chlorination of a saturated carbon, -123.3
- CN(C)c1nn[nH]n1 + chlorine (ClCl) ⇌ CN(CCl)c1nn[nH]n1 + hydrogen chloride (Cl): chlorination of a saturated carbon, -133.7
- CCC1CSCS1 + chlorine (ClCl) ⇌ CCC1(Cl)CSCS1 + hydrogen chloride (Cl): chlorination of a saturated carbon, -126.2
- CCC1CSCS1 + chlorine (ClCl) ⇌ CCC1CSC(Cl)S1 + hydrogen chloride (Cl): chlorination of a saturated carbon, -117.2
- C#Cc1ccc(F)s1 + methane (C) ⇌ acetylene (C#C) + Cc1ccc(F)s1: exchange of groups with methane, 30.7
- C#Cc1ccc(F)s1 + chlorine (ClCl) ⇌ C#Cc1sc(F)cc1Cl + hydrogen chloride (Cl): chlorination of the aromatic ring, -112.5
- CCNCC(=O)OC + chlorine (ClCl) ⇌ COC(=O)CNCCCl + hydrogen chloride (Cl): chlorination of a saturated carbon, -117.1
- CCNCC(=O)OC + methane (C) ⇌ CCNCC + methyl formate (COC=O): exchange of groups with methane, 38.8
- C=CCC(O)CO + chlorine (ClCl) ⇌ C=CC(Cl)C(O)CO + hydrogen chloride (Cl): chlorination of a saturated carbon, -126.7
- C=CCC(O)CO ⇌ C=CC=CCO + water (O): loss of water, 38.5
- CC(=O)ON1CCN=N1 + chlorine (ClCl) ⇌ CC(=O)ON1N=NCC1Cl + hydrogen chloride (Cl): chlorination of a saturated carbon, -124.1
- CC(=O)ON1CCN=N1 + methane (C) ⇌ ethane (CC) + O=CON1CCN=N1: exchange of groups with methane, 41.5
- C=CCC(C)(C)C#N + water (O) ⇌ C=CCC(C)(C)C(N)=O: addition of water to the C≡N bond, -68.4
- C=CCC(C)(C)C#N + hydrogen bromide (Br) ⇌ CC(C)(C#N)CCCBr: addition of hydrogen bromide to the C=C bond, -70.4